Conformers of C=C[C@@H](OC/C=C/Br)C(=O)OC, computed (gas phase, atoms numbered as in the SMILES, hydrogens last, from a machine-learned potential, ±0.1 kcal/mol)

{"conformer": "1", "shape": "C1-C2-C3-O4 132°; C2-C3-O4-C5 -162°; C3-O4-C5-C6 -66°; O4-C5-C6-C7 116°; C2-C3-C9-O10 -82°", "relative_energy_kcal_per_mol": 0.00}
{"conformer": "2", "shape": "C1-C2-C3-O4 133°; C2-C3-O4-C5 -169°; C3-O4-C5-C6 -79°; O4-C5-C6-C7 118°; C2-C3-C9-O10 106°", "relative_energy_kcal_per_mol": 0.26}
{"conformer": "3", "shape": "C1-C2-C3-O4 132°; C2-C3-O4-C5 -176°; C3-O4-C5-C6 66°; O4-C5-C6-C7 -121°; C2-C3-C9-O10 -94°", "relative_energy_kcal_per_mol": 0.29}
{"conformer": "4", "shape": "C1-C2-C3-O4 127°; C2-C3-O4-C5 -166°; C3-O4-C5-C6 81°; O4-C5-C6-C7 8°; C2-C3-C9-O10 -107°", "relative_energy_kcal_per_mol": 0.75}